**Isomers of C16H24N4, computed (gas phase, 298.15 K, machine-learned potential, ±0.3 kcal/mol)**

| isomer | enthalpy above the lowest of these (kcal/mol) |
| --- | --- |
| C=C[C@@H]1C[C@@H]2NCC[C@H]2C[C@@H]1/C=C/c1nc(CC)n[nH]1 | 2.0 |
| C=C[C@@H]1C[C@@H]2NCC[C@H]2C[C@@H]1/C=C\c1nc(CC)n[nH]1 | 1.8 |
| C=C[C@@H]1C[C@@H]2NCC[C@@H]2C[C@@H]1/C=C\c1nc(CC)n[nH]1 | 0.7 |
| C=C[C@@H]1C[C@@H]2NCC[C@H]2C[C@H]1/C=C/c1nc(CC)n[nH]1 | 0.0 |